Computed bond strengths (gas phase, 298.15 K, ±2 kJ/mol)

Oc1c[nH]c2cc(S)ccc12:

bond: radicals formed; bond dissociation enthalpy (kJ/mol)
C-O: [OH] (hydroxyl radical) + Sc1ccc2[c]c[nH]c2c1; 472
C-S: Oc1c[nH]c2c[c]ccc12 + [SH] (sulfanyl radical); 367
O-H: [O]c1c[nH]c2cc(S)ccc12 + [H] (hydrogen atom); 313
C-H: Oc1[c][nH]c2cc(S)ccc12 + [H] (hydrogen atom); 468
N-H: OC1=C[N]c2cc(S)ccc21 + [H] (hydrogen atom); 347
C-H: Oc1c[nH]c2[c]c(S)ccc12 + [H] (hydrogen atom); 477
S-H: Oc1c[nH]c2cc([S])ccc12 + [H] (hydrogen atom); 324
C-H: Oc1c[nH]c2cc(S)[c]cc12 + [H] (hydrogen atom); 475
C-H: Oc1c[nH]c2cc(S)c[c]c12 + [H] (hydrogen atom); 471

CC(=O)CCC(=O)C(C)=O:

C-C: [CH3] (methyl radical) + CC(=O)C(=O)CC[C]=O; 360
C-C: C[C]=O (acetyl radical) + [CH2]CC(=O)C(C)=O; 357
C-C: [CH2]C(C)=O + [CH2]C(=O)C(C)=O; 331
C-C: [CH2]CC(C)=O + CC(=O)[C]=O; 360
C-C: CC(=O)CC[C]=O + C[C]=O (acetyl radical); 313
C-C: CC(=O)CCC(=O)[C]=O + [CH3] (methyl radical); 357
C-H: [CH2]C(=O)CCC(=O)C(C)=O + [H] (hydrogen atom); 404
C-H: CC(=O)[CH]CC(=O)C(C)=O + [H] (hydrogen atom); 386
C-H: CC(=O)C[CH]C(=O)C(C)=O + [H] (hydrogen atom); 387
C-H: [CH2]C(=O)C(=O)CCC(C)=O + [H] (hydrogen atom); 399

FCCl:

C-F: [F] (fluorine atom) + [CH2]Cl; 459
C-Cl: [CH2]F + [Cl] (chlorine atom); 355
C-H: F[CH]Cl + [H] (hydrogen atom); 414

CP[N+](=O)[O-]:

C-P: [CH3] (methyl radical) + O=[N+]([O-])[PH]; 323
C-H: [CH2]P[N+](=O)[O-] + [H] (hydrogen atom); 417
P-H: C[P][N+](=O)[O-] + [H] (hydrogen atom); 336
N-P: C[PH] + O=[N+][O-]; 195

N#Cc1cccc(C(=O)CC=O)c1:

C-C: [C]#N + O=CCC(=O)c1c[c]ccc1; 554
C-C: N#Cc1c[c]ccc1 + O=[C]CC=O; 410
C-C: N#Cc1cccc([C]=O)c1 + [CH2]C=O; 318
C-C: [CH2]C(=O)c1cccc(C#N)c1 + [CH]=O (formyl radical); 317
C-H: N#Cc1[c]ccc(C(=O)CC=O)c1 + [H] (hydrogen atom); 480
C-H: N#Cc1c[c]cc(C(=O)CC=O)c1 + [H] (hydrogen atom); 476
C-H: N#Cc1cc[c]c(C(=O)CC=O)c1 + [H] (hydrogen atom); 473
C-H: N#Cc1cccc(C(=O)[CH]C=O)c1 + [H] (hydrogen atom); 377
C-H: N#Cc1cccc(C(=O)C[C]=O)c1 + [H] (hydrogen atom); 375
C-H: N#Cc1[c]c(C(=O)CC=O)ccc1 + [H] (hydrogen atom); 476

C=Cc1ncccc1[N+](=O)[O-]:

C-C: [CH]=C (vinyl radical) + O=[N+]([O-])c1[c]nccc1; 465
C-H: [CH]=Cc1ncccc1[N+](=O)[O-] + [H] (hydrogen atom); 472
C-H: C=[C]c1ncccc1[N+](=O)[O-] + [H] (hydrogen atom); 439
C-H: C=Cc1n[c]ccc1[N+](=O)[O-] + [H] (hydrogen atom); 449
C-H: C=Cc1nc[c]cc1[N+](=O)[O-] + [H] (hydrogen atom); 479
C-H: C=Cc1ncc[c]c1[N+](=O)[O-] + [H] (hydrogen atom); 481
C-N: C=Cc1[c]cccn1 + O=[N+][O-]; 285